## Calculated isomers (gas phase, 298.15 K)

### C7H15O4P (±0.5 kcal/mol)

{"isomer": "CC(C)(C)CC(=O)CP(=O)(O)O", "enthalpy_above_the_lowest_of_these_kcal_per_mol": 0.0}
{"isomer": "CC(C)C/C=C/COP(=O)(O)O", "enthalpy_above_the_lowest_of_these_kcal_per_mol": 5.0}
{"isomer": "COP(=O)(OC)OC1CCCC1", "enthalpy_above_the_lowest_of_these_kcal_per_mol": 14.4}
{"isomer": "COP(=O)(OC)[C@@H]1C[C@H](C)CO1", "enthalpy_above_the_lowest_of_these_kcal_per_mol": 40.0}

### C8H13NO2 (±0.2 kcal/mol)

{"isomer": "C#CC/C(=N\\CCOC)OC", "enthalpy_above_the_lowest_of_these_kcal_per_mol": 0.0}
{"isomer": "C#CC/C(=N/CCOC)OC", "enthalpy_above_the_lowest_of_these_kcal_per_mol": 5.3}